# Geometry of O=CC[C@@H](O)CCl, C4H7ClO2 (computed, gas phase, Å, at the energy minimum)

14
C4H7ClO2
O -1.878 1.323 1.099
C -0.976 1.753 0.415
C 0.089 0.897 -0.203
C -0.001 -0.556 0.231
O -1.236 -1.130 -0.155
C 1.052 -1.423 -0.428
Cl 2.690 -0.943 0.083
H -0.910 2.834 0.208
H -0.014 0.974 -1.291
H 1.062 1.325 0.048
H 0.126 -0.613 1.316
H -1.917 -0.647 0.325
H 0.908 -2.459 -0.140
H 1.005 -1.335 -1.510

Rotational constants (GHz): 4.389, 1.122, 0.956